**Vibrations, computed (gas phase, harmonic)**

FC(F)/C=C/c1ccc(C(F)(F)F)cc1, C10H7F5:

Vibrational wavenumbers, cm⁻¹: 1, 26, 48, 72, 92, 132, 186, 215, 252, 327, 371, 383, 404, 417, 461, 526, 533, 584, 605, 613, 647, 656, 749, 772, 837, 852, 855, 881, 975, 992, 994, 1036, 1086, 1091, 1101, 1132, 1170, 1180, 1205, 1210, 1234, 1283, 1328, 1338, 1352, 1359, 1372, 1422, 1453, 1559, 1624, 1667, 1719, 3101, 3146, 3185, 3188, 3198, 3210, 3217
Zero-point energy: 399 kJ/mol
Entropy at 298.15 K (vibrations below 60 cm^-1 counted as 60): 486.9 J/(mol K)
Rotational constants (GHz): 2.056, 0.184, 0.179

F/C=C/Cl, C2H2ClF:

Vibrational wavenumbers, cm⁻¹: 270, 271, 454, 800, 895, 912, 1152, 1243, 1323, 1693, 3237, 3241
Zero-point energy: 93 kJ/mol
Entropy at 298.15 K (vibrations below 60 cm^-1 counted as 60): 284.8 J/(mol K)
Rotational constants (GHz): 54.318, 2.485, 2.376